**Conformers of Cc1ccc([C@@H](O)C(=O)C[S@](C)=O)cc1, calculated (gas phase, atoms numbered as in the SMILES, hydrogens last, ±0.1 kcal/mol)**

| conformer | shape | ΔE (kcal/mol) |
| --- | --- | --- |
| 1 | C4-C5-C6-O7 -6°; C5-C6-O7-H22 59°; C5-C6-C8-O9 67°; C6-C8-C10-S11 69°; C8-C10-S11-C12 45°; hydrogen bond O7-H···O13 1.80 Å | 0.00 |
| 2 | C4-C5-C6-O7 -5°; C5-C6-O7-H22 59°; C5-C6-C8-O9 66°; C6-C8-C10-S11 69°; C8-C10-S11-C12 45°; hydrogen bond O7-H···O13 1.81 Å | 0.00 |
| 3 | C4-C5-C6-O7 141°; C5-C6-O7-H22 128°; C5-C6-C8-O9 -127°; C6-C8-C10-S11 76°; C8-C10-S11-C12 54°; hydrogen bond O7-H···O9 1.99 Å | 0.50 |
| 4 | C4-C5-C6-O7 171°; C5-C6-O7-H22 169°; C5-C6-C8-O9 87°; C6-C8-C10-S11 -97°; C8-C10-S11-C12 161°; hydrogen bond O7-H···O13 1.83 Å | 0.74 |
| 5 | C4-C5-C6-O7 -9°; C5-C6-O7-H22 169°; C5-C6-C8-O9 86°; C6-C8-C10-S11 -97°; C8-C10-S11-C12 163°; hydrogen bond O7-H···O13 1.83 Å | 0.75 |